**Computed bonds broken and formed (isolated molecules, 298.15 K, bond dissociation enthalpies in kJ/mol, machine-learned potential, ±2 kJ/mol)**

CC(=O)NCCC#N + BrBr → CC(=O)NCC(Br)C#N + Br; broken C-H in CC(=O)NCCC#N 398.9, Br-Br in BrBr 192.5; formed C-Br in CC(=O)NCC(Br)C#N 254.0, H-Br in Br 364.7; ΔH 591.4 - 618.7 = -27.3 kJ/mol